Calculated deprotonation enthalpies of C#CC1CCN(CN)C(=O)C1 (isolated molecules, 298.15 K, from a machine-learned potential, ±0.5 kcal/mol)

| ion formed | atom | deprotonation enthalpy (kcal/mol) |
| --- | --- | --- |
| C#CC1[CH-]C(=O)N(CN)CC1 | C | 367.6 |
| [C-]#CC1CCN(CN)C(=O)C1 | C | 369.0 |
| C#CC1CCN(C[NH-])C(=O)C1 | N | 381.9 |